Bond strengths (computed, gas phase, 298.15 K, machine-learned potential, ±0.5 kcal/mol):

CP(C)OC1CCSC1:

bond: radicals formed; bond dissociation enthalpy (kcal/mol)
C-O: CP(C)[O] + [CH]1CCSC1; 56.8
C-P: [CH3] + C[P]OC1CCSC1; 72.4
O-P: C[P]C + [O]C1CCSC1; 88.9
C-H: CP(C)OC1[CH]SCC1 + [H]; 90.2
C-H: CP(C)OC1C[CH]SC1 + [H]; 92.5
C-H: CP(C)O[C]1CCSC1 + [H]; 97.2
C-H: [CH2]P(C)OC1CCSC1 + [H]; 98.6
C-H: CP(C)OC1[CH]CSC1 + [H]; 100.4

C#Cc1nnon1:

C-H: [C]#Cc1nnon1 + [H]; 135.0
C-C: [C]#C + [c]1nnon1; 145.9

CN1CCN(F)CC1:

F-N: CN1CC[N]CC1 + [F]; 71.3
C-N: [CH3] + FN1CC[N]CC1; 79.9
C-H: CN1[CH]CN(F)CC1 + [H]; 92.3
C-H: [CH2]N1CCN(F)CC1 + [H]; 92.6
C-H: CN1C[CH]N(F)CC1 + [H]; 96.6